**Computed effects of one substituent (gas phase, 298.15 K, ±0.02 eV)**

Bond dissociation enthalpy:

substituent: molecule; product; bond dissociation enthalpy (eV)
tert-butyl: CC(C)(C)c1ccc(O)[nH]1; CC(C)(C)c1[c]cc(O)[nH]1 + [H]; 5.151
aminomethyl: NCc1ccc(O)[nH]1; NCc1[c]cc(O)[nH]1 + [H]; 5.165
ethyl: CCc1ccc(O)[nH]1; CCc1[c]cc(O)[nH]1 + [H]; 5.166
allyl: C=CCc1ccc(O)[nH]1; C=CCc1[c]cc(O)[nH]1 + [H]; 5.168
H: Oc1ccc[nH]1; Oc1c[c]c[nH]1 + [H]; 5.168
methylthio: CSc1ccc(O)[nH]1; CSc1[c]cc(O)[nH]1 + [H]; 5.182
methoxy: COc1ccc(O)[nH]1; COc1[c]cc(O)[nH]1 + [H]; 5.204
methoxycarbonyl: COC(=O)c1ccc(O)[nH]1; COC(=O)c1[c]cc(O)[nH]1 + [H]; 5.205
cyano: N#Cc1ccc(O)[nH]1; N#Cc1[c]cc(O)[nH]1 + [H]; 5.222

substituent: molecule; product; bond dissociation enthalpy (eV)
phenyl: CSCCCCc1ccccc1; CSC[CH]CCc1ccccc1 + [H]; 4.185
methylsulfonyl: CSCCCCS(C)(=O)=O; CSC[CH]CCS(C)(=O)=O + [H]; 4.192
vinyl: C=CCCCCSC; C=CCC[CH]CSC + [H]; 4.201
hydroxy: CSCCCCO; CSC[CH]CCO + [H]; 4.203
carboxy: CSCCCCC(=O)O; CSC[CH]CCC(=O)O + [H]; 4.212
ethyl: CCCCCCSC; CCCC[CH]CSC + [H]; 4.215
aminomethyl: CSCCCCCN; CSC[CH]CCCN + [H]; 4.217
acetyl: CSCCCCC(C)=O; CSC[CH]CCC(C)=O + [H]; 4.220
isopropyl: CSCCCCC(C)C; CSC[CH]CCC(C)C + [H]; 4.224
cyclopropyl: CSCCCCC1CC1; CSC[CH]CCC1CC1 + [H]; 4.226
H: CCCCSC; CC[CH]CSC + [H]; 4.227
fluoro: CSCCCCF; CSC[CH]CCF + [H]; 4.227
acetoxy: CSCCCCOC(C)=O; CSC[CH]CCOC(C)=O + [H]; 4.227
amino: CSCCCCN; CSC[CH]CCN + [H]; 4.229
acetamido: CSCCCCNC(C)=O; CSC[CH]CCNC(C)=O + [H]; 4.237
ethynyl: C#CCCCCSC; C#CCC[CH]CSC + [H]; 4.237
tert-butyl: CSCCCCC(C)(C)C; CSC[CH]CCC(C)(C)C + [H]; 4.241
cyano: CSCCCCC#N; CSC[CH]CCC#N + [H]; 4.245
hydroxymethyl: CSCCCCCO; CSC[CH]CCCO + [H]; 4.250
mercapto: CSCCCCS; CSC[CH]CCS + [H]; 4.258

Proton affinity:

substituent: molecule; product; proton affinity (eV)
trifluoromethyl: CS(=O)(=O)c1cc(C(F)(F)F)no1; CS(=O)(=O)c1cc(C(F)(F)F)[nH+]o1; 8.051
carbamoyl: CS(=O)(=O)c1cc(C(N)=O)no1; CS(=O)(=O)c1cc(C(N)=O)[nH+]o1; 8.391
H: CS(=O)(=O)c1ccno1; CS(=O)(=O)c1cc[nH+]o1; 8.419
fluoromethyl: CS(=O)(=O)c1cc(CF)no1; CS(=O)(=O)c1cc(CF)[nH+]o1; 8.506
mercapto: CS(=O)(=O)c1cc(S)no1; CS(=O)(=O)c1cc(S)[nH+]o1; 8.594
ethynyl: C#Cc1cc(S(C)(=O)=O)on1; C#Cc1cc(S(C)(=O)=O)o[nH+]1; 8.595
silyl: CS(=O)(=O)c1cc([SiH3])no1; CS(=O)(=O)c1cc([SiH3])[nH+]o1; 8.655
methyl: Cc1cc(S(C)(=O)=O)on1; Cc1cc(S(C)(=O)=O)o[nH+]1; 8.682
ethyl: CCc1cc(S(C)(=O)=O)on1; CCc1cc(S(C)(=O)=O)o[nH+]1; 8.775
phenyl: CS(=O)(=O)c1cc(-c2ccccc2)no1; CS(=O)(=O)c1cc(-c2ccccc2)[nH+]o1; 8.860
cyclopropyl: CS(=O)(=O)c1cc(C2CC2)no1; CS(=O)(=O)c1cc(C2CC2)[nH+]o1; 8.871
amino: CS(=O)(=O)c1cc(N)no1; CS(=O)(=O)c1cc(N)[nH+]o1; 8.907
benzyl: CS(=O)(=O)c1cc(Cc2ccccc2)no1; CS(=O)(=O)c1cc(Cc2ccccc2)[nH+]o1; 8.933
aminomethyl: CS(=O)(=O)c1cc(CN)no1; CS(=O)(=O)c1cc(CN)[nH+]o1; 8.963